# Enthalpies of isomers, calculated (isolated molecules, 298.15 K, ±0.2 kcal/mol)

## C7H18O2P2

| isomer | ΔH relative to the lowest isomer listed (kcal/mol) |
| --- | --- |
| CP(C)C[C@@H](O)[C@@H](O)P(C)C | 0.1 |
| CP(C)C[C@@H](O)[C@H](O)P(C)C | 0.0 |

## C6H11NO2

| isomer | ΔH relative to the lowest isomer listed (kcal/mol) |
| --- | --- |
| N[C@@H]1CCC(=O)[C@H](O)C1 | 0.5 |
| N[C@@H]1CCC(=O)[C@@H](O)C1 | 0.0 |

## C20H29NO3

| isomer | ΔH relative to the lowest isomer listed (kcal/mol) |
| --- | --- |
| C#CC[C@@](C)(COC)[C@@H]1CC[C@]1(O)[C@H](CO)N(C)c1ccccc1 | 8.4 |
| C#CC[C@@](C)(COC)[C@@H]1CC[C@]1(O)[C@@H](CO)N(C)c1ccccc1 | 6.4 |
| C#CC[C@@](C)(COC)[C@@H]1CC[C@@]1(O)[C@@H](CO)N(C)c1ccccc1 | 4.9 |
| C#CC[C@@](C)(COC)[C@@H]1CC[C@@]1(O)[C@H](CO)N(C)c1ccccc1 | 0.0 |